**Geometry of COc1ccc([C@H]2C(=O)OC[C@@H]2N(C)C)cc1, C13H17NO3 (computed, gas phase, Å, at the energy minimum)**

Rotational constants (GHz): 0.845, 0.270, 0.227

34
COc1ccc([C@H]2C(=O)OC[C@@H]2N(C)C)cc1
C 0.4036 -2.6489 -0.9089
O 0.1608 -4.3923 0.7717
H 2.8675 1.9702 0.2248
H -1.1184 3.7674 -1.0052
H 0.3254 -5.4139 -1.0262
H 0.9187 -6.2194 0.4422
H -1.1062 -2.6782 2.1147
C 0.8597 -5.2736 -0.0853
C -0.0424 -3.1282 0.3176
O -2.6594 2.4344 -0.6626
N 0.8868 2.5691 0.0147
H 1.7593 1.1550 1.3491
C -1.5005 3.1362 -0.2012
C -2.3217 1.1870 -1.0707
H 0.4214 4.5240 0.6355
H -0.6530 1.7178 1.1870
H 1.7833 0.7070 -0.3636
C -0.7552 -2.2838 1.1722
H -1.5782 -0.3455 1.4730
C -0.4678 2.0663 0.1567
H 2.1155 4.0683 0.7773
H -0.3314 1.1658 -1.7717
C -0.5536 -0.4707 -0.4189
H 0.9397 3.4503 1.9539
H 0.9469 -3.2809 -1.5936
H 0.4901 -0.9607 -2.2196
H 1.8672 -4.9080 -0.2906
C -0.8332 0.9488 -0.8232
C 1.0951 3.7099 0.8952
H -1.8094 3.7529 0.6374
C 1.8718 1.5421 0.3252
C -1.0085 -0.9765 0.8028
C 0.1405 -1.3252 -1.2619
O -3.1145 0.4334 -1.5477